## Bond strengths (computed, isolated molecules, 298.15 K, some bonds left out, machine-learned potential, ±0.02 eV)

### C=CC1CC(C(N)=O)CO1

| bond | radicals formed | bond dissociation enthalpy (eV) |
| --- | --- | --- |
| N-H | C=CC1CC(C([NH])=O)CO1 + [H] | 4.928 |
| C-H | [CH]=CC1CC(C(N)=O)CO1 + [H] | 4.839 |
| C-H | C=[C]C1CC(C(N)=O)CO1 + [H] | 4.734 |
| C-N | C=CC1CC([C]=O)CO1 + [NH2] | 4.339 |
| C-H | C=CC1[CH]C(C(N)=O)CO1 + [H] | 4.262 |
| C-C | [CH]=C + NC(=O)C1C[CH]OC1 | 4.184 |
| C-H | C=CC1CC(C(N)=O)[CH]O1 + [H] | 4.077 |
| C-H | C=CC1C[C](C(N)=O)CO1 + [H] | 4.015 |
| C-C | C=CC1C[CH]CO1 + N[C]=O | 3.732 |
| C-H | C=C[C]1CC(C(N)=O)CO1 + [H] | 3.419 |

### C=CCOC(=O)C(N)N(C)C

| bond | radicals formed | bond dissociation enthalpy (eV) |
| --- | --- | --- |
| C-H | [CH]=CCOC(=O)C(N)N(C)C + [H] | 4.844 |
| C-H | C=[C]COC(=O)C(N)N(C)C + [H] | 4.755 |
| N-H | C=CCOC(=O)C([NH])N(C)C + [H] | 4.503 |
| C-C | [CH]=C + [CH2]OC(=O)C(N)N(C)C | 4.327 |
| C-O | C=CC[O] + CN(C)C(N)[C]=O | 4.321 |
| C-H | [CH2]N(C)C(N)C(=O)OCC=C + [H] | 4.012 |
| C-C | C=CCO[C]=O + CN(C)[CH]N | 3.677 |
| C-H | C=C[CH]OC(=O)C(N)N(C)C + [H] | 3.616 |
| C-N | C=CCOC(=O)C(N)[N]C + [CH3] | 3.468 |
| C-H | C=CCOC(=O)[C](N)N(C)C + [H] | 3.456 |
| C-N | C=CCOC(=O)[CH]N(C)C + [NH2] | 3.060 |
| C-N | C=CCOC(=O)[CH]N + C[N]C | 2.691 |